## Computed isomers (gas phase, 298.15 K)

### C10H12N2O2 (±1 kJ/mol)

isomer	relative enthalpy (kJ/mol)
NC(=O)CO/C=C\c1ccc(N)cc1	0.0
NC(=O)CO/C=C/c1ccc(N)cc1	2.7

### C4H5F4N (±0.8 kJ/mol)

isomer	relative enthalpy (kJ/mol)
FC/C=N/CC(F)(F)F	0.0
FC/C=N\CC(F)(F)F	15.3

### C4H3BrO2 (±1.4 kJ/mol)

isomer	relative enthalpy (kJ/mol)
Oc1ccc(Br)o1	0.0
Oc1cocc1Br	12.9
O=C(O)CC#CBr	57.3
O=C(O)[C@@H]1C=C1Br	101.3

### C6H7NO2 (±0.8 kJ/mol)

isomer	relative enthalpy (kJ/mol)
C[C@@H]1C[C@@H](C#N)OC1=O	0.0
C[C@@H]1C[C@H](C#N)OC1=O	2.5

### C8H8F2 (±1.9 kJ/mol)

isomer	relative enthalpy (kJ/mol)
FC(F)[C@H]1[C@@H]2C=CC=C[C@@H]21	0.0
C#C[C@@H]1CCC=C1C(F)F	76.2
C=C(C#CC)/C=C/C(F)F	103.6
C#C/C(=C\C(F)F)C1CC1	163.2
CC#CC=C=CCC(F)F	165.2

### C6H10O2S (±1.7 kJ/mol)

isomer	relative enthalpy (kJ/mol)
S[C@@H]1CO[C@H]2OCC[C@H]21	0.0
C1C[C@@H]2OCSC[C@@H]2O1	25.5
C[S@@](=O)C1=C[C@@H]1CCO	276.9

### C13H14F3P (±1.1 kJ/mol)

isomer	relative enthalpy (kJ/mol)
C=C(/C=C/c1ccc(C(F)(F)F)cc1)P(C)C	0.0
C=C(/C=C\c1ccc(C(F)(F)F)cc1)P(C)C	19.2

### C13H19NO2S (±1.1 kJ/mol)

isomer	relative enthalpy (kJ/mol)
CCO[C@@H]1NCSC[C@H]1COc1ccccc1	0.0
CCO[C@@H]1NCSC[C@@H]1COc1ccccc1	9.0